## Calculated proton affinities (gas phase, 298.15 K, machine-learned potential, ±0.5 kcal/mol)

### CC(C)CNCC1CC1

| ion formed | atom | proton affinity (kcal/mol) |
| --- | --- | --- |
| CC(C)C[NH2+]CC1CC1 | N | 231.7 |

### CSc1cccc(O)n1

| ion formed | atom | proton affinity (kcal/mol) |
| --- | --- | --- |
| CSc1cccc(O)[nH+]1 | N | 220.2 |
| C[SH+]c1cccc(O)n1 | S | 198.8 |
| CSc1cccc([OH2+])n1 | O | 177.7 |

### O=C(CC1CCC1)CC(O)C(F)(F)F

| ion formed | atom | proton affinity (kcal/mol) |
| --- | --- | --- |
| OC(CC(=[OH+])CC1CCC1)C(F)(F)F | O | 204.6 |

### C=CN1CCC(C(C)(C)C)CC1

| ion formed | atom | proton affinity (kcal/mol) |
| --- | --- | --- |
| C=C[NH+]1CCC(C(C)(C)C)CC1 | N | 226.3 |

### C=C(O)Cc1ccc(N)cc1

| ion formed | atom | proton affinity (kcal/mol) |
| --- | --- | --- |
| C=C(O)Cc1ccc([NH3+])cc1 | N | 212.8 |
| C=C([OH2+])Cc1ccc(N)cc1 | O | 191.4 |

### CC(=O)CC(O)C(F)(F)F

| ion formed | atom | proton affinity (kcal/mol) |
| --- | --- | --- |
| CC(=[OH+])CC(O)C(F)(F)F | O | 199.5 |

### NS(=O)(=O)C1CNOC1

| ion formed | atom | proton affinity (kcal/mol) |
| --- | --- | --- |
| NS(=O)(=O)C1C[NH2+]OC1 | N | 215.9 |
| NS(=O)(=O)C1CN[OH+]C1 | O | 195.5 |

### NC(F)C(=O)OCCl

| ion formed | atom | proton affinity (kcal/mol) |
| --- | --- | --- |
| [NH3+]C(F)C(=O)OCCl | N | 198.9 |
| NC(F)C(=[OH+])OCCl | O | 190.4 |

### CN(C)c1ccc2ccc(C(=O)O)nc2c1

| ion formed | atom | proton affinity (kcal/mol) |
| --- | --- | --- |
| CN(C)c1ccc2ccc(C(=O)O)[nH+]c2c1 | N | 233.1 |
| C[NH+](C)c1ccc2ccc(C(=O)O)nc2c1 | N | 217.7 |
| CN(C)c1ccc2ccc(C(O)=[OH+])nc2c1 | O | 212.6 |

### C=Cc1cccc(OC(C)=O)c1OC(C)=O

| ion formed | atom | proton affinity (kcal/mol) |
| --- | --- | --- |
| C=Cc1cccc(OC(C)=[OH+])c1OC(C)=O | O | 208.1 |
| C=Cc1cccc(OC(C)=O)c1OC(C)=[OH+] | O | 207.7 |

### N#Cc1cccc(CCC(N)=O)c1

| ion formed | atom | proton affinity (kcal/mol) |
| --- | --- | --- |
| N#Cc1cccc(CCC(N)=[OH+])c1 | O | 208.8 |
| [NH+]#Cc1cccc(CCC(N)=O)c1 | N | 200.5 |